# Electron affinities of radicals (calculated, isolated molecules, 298.15 K, machine-learned potential, ±2 kJ/mol)

| radical | anion | electron affinity (kJ/mol) |
| --- | --- | --- |
| CN(C)c1[nH]ccc1[NH] | CN(C)c1[nH]ccc1[NH-] | 60 |
| CN(C)C1=C(N)C=C[N]1 | CN(C)c1[n-]ccc1N | 138 |
| CC(=O)O[C](N)C(=O)NCC#N | CC(=O)O[C-](N)C(=O)NCC#N | 176 |
| [NH]c1ccc(CCCl)cc1 | [NH-]c1ccc(CCCl)cc1 | 179 |
| [CH2]C(=O)OC1CCC(c2ccccc2)C1 | [CH2-]C(=O)OC1CCC(c2ccccc2)C1 | 180 |
| CC(=O)OC(N)C(=O)N[CH]C#N | CC(=O)OC(N)C(=O)N[CH-]C#N | 182 |
| FC(F)C1=CC([S])C1 | FC(F)C1=CC([S-])C1 | 237 |
| CSC1=Cc2cccc(C(C)C)c2[N]1 | CSc1cc2cccc(C(C)C)c2[n-]1 | 256 |
| [CH2]C(=O)OC(N)C(=O)NCC#N | [CH2-]C(=O)OC(N)C(=O)NCC#N | 259 |
| CP(C)C(O)[CH]C(=O)Cc1ccncc1 | CP(C)C(O)[CH-]C(=O)Cc1ccncc1 | 260 |
| C=CC(C[O])CO | C=CC(C[O-])CO | 261 |
| CP(C)C([O])CC(=O)Cc1ccncc1 | CP(C)C([O-])CC(=O)Cc1ccncc1 | 267 |
| C1COC2=C(C1)N=N[N]2 | C1COc2[n-]nnc2C1 | 274 |
| CP(C)C(O)CC(=O)[CH]c1ccncc1 | CP(C)C(O)CC(=O)[CH-]c1ccncc1 | 287 |
| CC(=O)OC(N)C(=O)[N]CC#N | CC(=O)OC(N)C(=O)[N-]CC#N | 351 |